**Calculated geometry (isolated molecules, Å, at the energy minimum)**

21
C7H12ClN
N 0.83 -1.04 -0.65
C -0.55 2.79 1.92
H 1.78 -2.76 0.04
H 0.06 -2.82 -1.31
H -0.20 2.30 2.82
C 1.50 -1.77 0.41
H 1.55 0.77 0.04
H -1.42 0.15 0.28
H 0.41 0.90 -1.28
C -1.10 -1.41 -2.19
H 0.88 -1.90 1.30
H -0.27 0.20 1.62
H -1.65 -2.19 -2.70
H 2.41 -1.24 0.69
H -1.10 2.63 -0.09
C -0.75 2.11 0.80
C 0.61 0.37 -0.36
H -0.72 3.86 1.97
Cl -1.66 0.18 -2.59
C -0.09 -1.75 -1.38
C -0.51 0.64 0.65
SMILES: C=CCCN(C)/C=C\Cl